**Bond dissociation enthalpies (computed, gas phase, 298.15 K, machine-learned potential, ±2 kJ/mol)**

CC(=O)NCSCC#N:

bond,radicals formed,bond dissociation enthalpy (kJ/mol)
C-C,[CH2]SCNC(C)=O + [C]#N,474
N-H,CC(=O)[N]CSCC#N + [H],458
C-H,[CH2]C(=O)NCSCC#N + [H],415
C-N,C[C]=O + N#CCSC[NH],412
C-N,CC([NH])=O + [CH2]SCC#N,386
C-H,CC(=O)N[CH]SCC#N + [H],384
C-C,[CH3] + N#CCSCN[C]=O,384
C-H,CC(=O)NCS[CH]C#N + [H],357
C-S,[CH2]NC(C)=O + N#CC[S],303
C-S,CC(=O)NC[S] + [CH2]C#N,285

CC(=O)OC=CCF:

bond,radicals formed,bond dissociation enthalpy (kJ/mol)
C-H,CC(=O)O[C]=CCF + [H],474
C-H,CC(=O)OC=[C]CF + [H],473
C-C,[CH]=COC(C)=O + [CH2]F,438
C-O,CC([O])=O + [CH]=CCF,422
C-H,[CH2]C(=O)OC=CCF + [H],411
C-F,[CH2]C=COC(C)=O + [F],402
C-C,[CH3] + O=[C]OC=CCF,399
C-H,CC(=O)OC=C[CH]F + [H],355
C-O,C[C]=O + [O]C=CCF,313

NCc1cccc(NCCc2ccccc2)c1:

bond,radicals formed,bond dissociation enthalpy (kJ/mol)
C-H,NCc1[c]ccc(NCCc2ccccc2)c1 + [H],475
C-H,NCc1cccc(NCCc2cc[c]cc2)c1 + [H],472
C-H,NCc1cc[c]c(NCCc2ccccc2)c1 + [H],471
C-H,NCc1[c]c(NCCc2ccccc2)ccc1 + [H],471
C-H,NCc1cccc(NCCc2c[c]ccc2)c1 + [H],471
C-H,NCc1cccc(NCCc2[c]cccc2)c1 + [H],470
C-H,NCc1c[c]cc(NCCc2ccccc2)c1 + [H],469
C-C,[CH2]CNc1cccc(CN)c1 + [c]1ccccc1,437
C-N,NCc1c[c]ccc1 + [NH]CCc1ccccc1,427
N-H,[NH]Cc1cccc(NCCc2ccccc2)c1 + [H],420
C-C,[CH2]N + [c]1cccc(NCCc2ccccc2)c1,397
C-H,NCc1cccc(N[CH]Cc2ccccc2)c1 + [H],382
C-H,NCc1cccc(NC[CH]c2ccccc2)c1 + [H],379
N-H,NCc1cccc([N]CCc2ccccc2)c1 + [H],366
C-H,N[CH]c1cccc(NCCc2ccccc2)c1 + [H],338
C-N,[NH]c1cccc(CN)c1 + [CH2]Cc1ccccc1,314
C-N,[NH2] + [CH2]c1cccc(NCCc2ccccc2)c1,306
C-C,[CH2]Nc1cccc(CN)c1 + [CH2]c1ccccc1,294

CCc1cccc(C=CCC(C)C)c1:

bond,radicals formed,bond dissociation enthalpy (kJ/mol)
C-C,CCc1c[c]ccc1 + [CH]=CCC(C)C,488
C-H,CCc1[c]ccc(C=CCC(C)C)c1 + [H],472
C-H,CCc1c[c]cc(C=CCC(C)C)c1 + [H],470
C-H,CCc1cc[c]c(C=CCC(C)C)c1 + [H],469
C-H,CCc1[c]c(C=CCC(C)C)ccc1 + [H],468
C-H,CCc1cccc(C=[C]CC(C)C)c1 + [H],451
C-H,CCc1cccc([C]=CCC(C)C)c1 + [H],435
C-C,[CH2]C + CC(C)CC=Cc1c[c]ccc1,427
C-H,[CH2]Cc1cccc(C=CCC(C)C)c1 + [H],425
C-H,[CH2]C(C)CC=Cc1cccc(CC)c1 + [H],425
C-C,[CH]=Cc1cccc(CC)c1 + [CH2]C(C)C,424
C-H,CCc1cccc(C=CC[C](C)C)c1 + [H],407
C-C,C[CH]CC=Cc1cccc(CC)c1 + [CH3],372
C-H,C[CH]c1cccc(C=CCC(C)C)c1 + [H],367
C-H,CCc1cccc(C=C[CH]C(C)C)c1 + [H],341
C-C,[CH3] + [CH2]c1cccc(C=CCC(C)C)c1,328
C-C,[CH2]C=Cc1cccc(CC)c1 + C[CH]C,289